## Computed reaction thermochemistry (gas phase, 298.15 K, ±3 kJ/mol)

{"reaction": "CC(=O)CC(Cl)CC(C)=O + methane, C ⇌ ethane, CC + CC(=O)CC(Cl)CC=O", "reaction_enthalpy_kj_per_mol": 46, "gibbs_energy_of_reaction_kj_per_mol": 43}
{"reaction": "CC(=O)CC(Cl)CC(C)=O + methane, C ⇌ CC(=O)CCCl + 2-butanone, CCC(C)=O", "reaction_enthalpy_kj_per_mol": 23, "gibbs_energy_of_reaction_kj_per_mol": 6}
{"reaction": "CC(=O)CC(Cl)COC(F)(F)F ⇌ CC(=O)CC=COC(F)(F)F + hydrogen chloride, Cl", "reaction_enthalpy_kj_per_mol": 62, "gibbs_energy_of_reaction_kj_per_mol": 14}
{"reaction": "CC(=O)CC(Cl)COC(F)(F)F + hydrogen cyanide, C#N ⇌ CC(O)(C#N)CC(Cl)COC(F)(F)F", "reaction_enthalpy_kj_per_mol": -41, "gibbs_energy_of_reaction_kj_per_mol": 10}
{"reaction": "CC(=O)CC(Cl)Oc1ccccc1 ⇌ CC(=O)C=COc1ccccc1 + hydrogen chloride, Cl", "reaction_enthalpy_kj_per_mol": 56, "gibbs_energy_of_reaction_kj_per_mol": 10}
{"reaction": "CC(=O)CC(Cl)Oc1ccccc1 + nitric acid, O[N+](=O)[O-] ⇌ CC(=O)CC(Cl)Oc1ccccc1[N+](=O)[O-] + water, O", "reaction_enthalpy_kj_per_mol": -107, "gibbs_energy_of_reaction_kj_per_mol": -99}
{"reaction": "CC(=O)CCC(C)Cl ⇌ CC=CCC(C)=O + hydrogen chloride, Cl", "reaction_enthalpy_kj_per_mol": 74, "gibbs_energy_of_reaction_kj_per_mol": 26}
{"reaction": "CC(=O)CCC(C)Cl + hydroxylamine, NO ⇌ CC(CCC(C)Cl)=NO + water, O", "reaction_enthalpy_kj_per_mol": -41, "gibbs_energy_of_reaction_kj_per_mol": -31}
{"reaction": "CC(=O)CCC(Cl)C(F)(F)F + methylamine, CN ⇌ CN=C(C)CCC(Cl)C(F)(F)F + water, O", "reaction_enthalpy_kj_per_mol": -3, "gibbs_energy_of_reaction_kj_per_mol": 2}
{"reaction": "CC(=O)CCC(Cl)C(F)(F)F + methane, C ⇌ CC(Cl)C(F)(F)F + 2-butanone, CCC(C)=O", "reaction_enthalpy_kj_per_mol": 14, "gibbs_energy_of_reaction_kj_per_mol": 2}
{"reaction": "CC(=O)CCC(Cl)CC(=O)O + hydroxylamine, NO ⇌ CC(CCC(Cl)CC(=O)O)=NO + water, O", "reaction_enthalpy_kj_per_mol": -41, "gibbs_energy_of_reaction_kj_per_mol": -30}
{"reaction": "CC(=O)CCC(Cl)CC(=O)O ⇌ CC(=O)CCC=CC(=O)O + hydrogen chloride, Cl", "reaction_enthalpy_kj_per_mol": 61, "gibbs_energy_of_reaction_kj_per_mol": 13}
{"reaction": "CC(=O)CCC(Cl)c1ccc(C#N)cc1 + nitric acid, O[N+](=O)[O-] ⇌ CC(=O)CCC(Cl)c1ccc(C#N)c([N+](=O)[O-])c1 + water, O", "reaction_enthalpy_kj_per_mol": -98, "gibbs_energy_of_reaction_kj_per_mol": -91}
{"reaction": "CC(=O)CCC(Cl)c1ccc(C#N)cc1 + water, O ⇌ CC(=O)CCC(O)c1ccc(C#N)cc1 + hydrogen chloride, Cl", "reaction_enthalpy_kj_per_mol": 15, "gibbs_energy_of_reaction_kj_per_mol": 19}
{"reaction": "CC(=O)CCC(Cl)c1ccc(F)cc1 + methane, C ⇌ CC(=O)CCCCl + Cc1ccc(F)cc1", "reaction_enthalpy_kj_per_mol": 19, "gibbs_energy_of_reaction_kj_per_mol": 5}
{"reaction": "CC(=O)CCC(Cl)c1ccc(F)cc1 + nitric acid, O[N+](=O)[O-] ⇌ CC(=O)CCC(Cl)c1ccc(F)cc1[N+](=O)[O-] + water, O", "reaction_enthalpy_kj_per_mol": -104, "gibbs_energy_of_reaction_kj_per_mol": -97}